**Electron affinities of radicals, calculated (isolated molecules, 298.15 K, ±3 kJ/mol)**

| radical | anion | electron affinity (kJ/mol) |
| --- | --- | --- |
| [CH2]C(=O)NCNc1cccc(C(C)C)c1 | [CH2-]C(=O)NCNc1cccc(C(C)C)c1 | 184.5 |
| CC(=O)[N]CNc1cccc(C(C)C)c1 | CC(=O)[N-]CNc1cccc(C(C)C)c1 | 296.5 |
| CC(=O)NC[N]c1cccc(C(C)C)c1 | CC(=O)NC[N-]c1cccc(C(C)C)c1 | 195.2 |
| [CH2]C(=O)NCNc1cccc(C(N)=O)c1 | [CH2-]C(=O)NCNc1cccc(C(N)=O)c1 | 181.8 |
| CC(=O)[N]CNc1cccc(C(N)=O)c1 | CC(=O)[N-]CNc1cccc(C(N)=O)c1 | 299.6 |
| CC(=O)NC[N]c1cccc(C(N)=O)c1 | CC(=O)NC[N-]c1cccc(C(N)=O)c1 | 221.1 |
| CC(=O)NCNc1cccc(C([NH])=O)c1 | CC(=O)NCNc1cccc(C([NH-])=O)c1 | 315.1 |